**Calculated tautomers (gas phase, 298.15 K, from a machine-learned potential, ±0.018 eV)**

| tautomer A | tautomer B | ΔH (A to B) (eV) | ΔG (A to B) (eV) | B at equilibrium (%) |
| --- | --- | --- | --- | --- |
| CS(=O)(=O)C=C(O)CCl | CS(=O)(=O)CC(=O)CCl | -0.183 | -0.206 | >99 |
| CS(=O)(=O)CC(O)=CCl | CS(=O)(=O)CC(=O)CCl | -0.287 | -0.297 | >99 |